Computed proton affinity by substituent (gas phase, 298.15 K, machine-learned potential, ±0.5 kcal/mol)

substituent	molecule	product	proton affinity (kcal/mol)
trifluoromethyl	CC(C)CN(C)C(=O)CC(F)(F)F	CC(C)CN(C)C(=[OH+])CC(F)(F)F	214.1
fluoro	CC(C)CN(C)C(=O)CF	CC(C)CN(C)C(=[OH+])CF	218.3
methylsulfonyl	CC(C)CN(C)C(=O)CS(C)(=O)=O	CC(C)CN(C)C(=[OH+])CS(C)(=O)=O	218.9
H	CC(=O)N(C)CC(C)C	CC(=[OH+])N(C)CC(C)C	221.1
mercapto	CC(C)CN(C)C(=O)CS	CC(C)CN(C)C(=[OH+])CS	222.3
ethynyl	C#CCC(=O)N(C)CC(C)C	C#CCC(=[OH+])N(C)CC(C)C	222.3
methyl	CCC(=O)N(C)CC(C)C	CCC(=[OH+])N(C)CC(C)C	223.0
ethyl	CCCC(=O)N(C)CC(C)C	CCCC(=[OH+])N(C)CC(C)C	223.0
vinyl	C=CCC(=O)N(C)CC(C)C	C=CCC(=[OH+])N(C)CC(C)C	225.2
hydroxymethyl	CC(C)CN(C)C(=O)CCO	CC(C)CN(C)C(=[OH+])CCO	226.2
methoxy	COCC(=O)N(C)CC(C)C	COCC(=[OH+])N(C)CC(C)C	227.2
aminomethyl	CC(C)CN(C)C(=O)CCN	CC(C)CN(C)C(=[OH+])CCN	235.7